Calculated positions (Å), a relaxed molecule. Atoms in the order of the SMILES, hydrogens last

CC#C[C@@H](O)CNC(C)=O:

{"atoms": ["C", "C", "C", "C", "O", "C", "N", "C", "C", "O", "H", "H", "H", "H", "H", "H", "H", "H", "H", "H", "H"],
 "positions": [[-2.501, -2.029, -1.229], [-1.325, -1.176, -1.374], [-0.37, -0.454, -1.52], [0.801, 0.426, -1.669], [0.453, 1.784, -1.797], [1.803, 0.186, -0.528], [1.215, 0.057, 0.793], [0.606, 1.083, 1.426], [0.014, 0.777, 2.777], [0.535, 2.205, 0.939], [-2.522, -2.793, -2.004], [-2.507, -2.527, -0.261], [-3.411, -1.438, -1.312], [1.31, 0.161, -2.598], [0.366, 2.143, -0.899], [2.508, 1.017, -0.526], [2.35, -0.735, -0.72], [1.105, -0.863, 1.175], [-1.065, 0.898, 2.712], [0.389, 1.505, 3.49], [0.244, -0.227, 3.127]]}